Bond dissociation enthalpies (computed, isolated molecules, 298.15 K, from a machine-learned potential, ±2 kJ/mol)

N#CC1CCC(N)CC1:

bond: radicals formed, bond dissociation enthalpy (kJ/mol)
C-C: [C]#N + NC1CC[CH]CC1, 504.9
C-N: N#CC1CC[CH]CC1 + [NH2] (amino radical), 363.2
C-H: N#C[C]1CCC(N)CC1 + [H] (hydrogen atom), 379.9
C-H: N#CC1[CH]CC(N)CC1 + [H] (hydrogen atom), 419.2
C-H: N#CC1C[CH]C(N)CC1 + [H] (hydrogen atom), 419.5
C-H: N#CC1CC[C](N)CC1 + [H] (hydrogen atom), 381.4
N-H: N#CC1CCC([NH])CC1 + [H] (hydrogen atom), 422.9

N#CC1CCCCC1 (cyanocyclohexane):

C-C: [C]#N + [CH]1CCCCC1, 505.2
C-H: N#C[C]1CCCCC1 + [H] (hydrogen atom), 378.8
C-H: N#CC1[CH]CCCC1 + [H] (hydrogen atom), 420.2
C-H: N#CC1C[CH]CCC1 + [H] (hydrogen atom), 415.3
C-H: N#CC1CC[CH]CC1 + [H] (hydrogen atom), 415.1

N#CCC1CCCCC1 (cyanomethylcyclohexane):

C-C: [C]#N + [CH2]C1CCCCC1, 510.7
C-C: [CH2]C#N + [CH]1CCCCC1, 350.3
C-H: N#C[CH]C1CCCCC1 + [H] (hydrogen atom), 391.2
C-H: N#CC[C]1CCCCC1 + [H] (hydrogen atom), 412.0
C-H: N#CCC1[CH]CCCC1 + [H] (hydrogen atom), 416.4
C-H: N#CCC1C[CH]CCC1 + [H] (hydrogen atom), 414.8
C-H: N#CCC1CC[CH]CC1 + [H] (hydrogen atom), 414.8

NC(=O)C1CCCCC1 (carbamoylcyclohexane):

C-N: [NH2] (amino radical) + O=[C]C1CCCCC1, 410.7
C-C: N[C]=O + [CH]1CCCCC1, 361.4
N-H: [NH]C(=O)C1CCCCC1 + [H] (hydrogen atom), 467.2
C-H: NC(=O)[C]1CCCCC1 + [H] (hydrogen atom), 386.3
C-H: NC(=O)C1[CH]CCCC1 + [H] (hydrogen atom), 415.8
C-H: NC(=O)C1C[CH]CCC1 + [H] (hydrogen atom), 413.8
C-H: NC(=O)C1CC[CH]CC1 + [H] (hydrogen atom), 415.2

NC1CCC(Br)CC1:

C-N: [NH2] (amino radical) + BrC1CC[CH]CC1, 363.5
C-Br: NC1CC[CH]CC1 + [Br] (bromine atom), 302.6
N-H: [NH]C1CCC(Br)CC1 + [H] (hydrogen atom), 422.4
C-H: N[C]1CCC(Br)CC1 + [H] (hydrogen atom), 381.7
C-H: NC1[CH]CC(Br)CC1 + [H] (hydrogen atom), 418.1
C-H: NC1C[CH]C(Br)CC1 + [H] (hydrogen atom), 402.4
C-H: NC1CC[C](Br)CC1 + [H] (hydrogen atom), 408.8

NC1CCCCC1 (aminocyclohexane):

C-N: [NH2] (amino radical) + [CH]1CCCCC1, 363.1
N-H: [NH]C1CCCCC1 + [H] (hydrogen atom), 420.7
C-H: N[C]1CCCCC1 + [H] (hydrogen atom), 381.4
C-H: NC1[CH]CCCC1 + [H] (hydrogen atom), 417.6
C-H: NC1C[CH]CCC1 + [H] (hydrogen atom), 414.0
C-H: NC1CC[CH]CC1 + [H] (hydrogen atom), 414.7